**Conformers, computed (isolated molecules, atoms numbered as in the SMILES, hydrogens last, ±0.1 kcal/mol)**

N#C[C@@H]1CO[C@@H]([N+](=O)[O-])C1

conformer: shape; ΔE (kcal/mol)
1: O5-C6-N7-O8 29°; 0.00
2: O5-C6-N7-O8 26°; 0.94

NC(=O)[C@@H]1C[C@@H](Br)CO1

conformer: shape | ΔE (kcal/mol)
1: H10-N1-C2-O3 -172°; N1-C2-C4-C5 116° | 0.00
2: H10-N1-C2-O3 -173°; N1-C2-C4-C5 121° | 0.19
3: H10-N1-C2-O3 5°; N1-C2-C4-C5 -111° | 4.01